# Conformers, computed (isolated molecules, atoms numbered as in the SMILES, hydrogens last, machine-learned potential, ±0.004 eV)

## CP(C)[C@H]1CC[C@@H](/N=C/c2ccc3nc[nH]c3c2)O1

conformer	shape	ΔE (eV)
1	C1-P2-C4-C5 172°; C6-C7-N8-C9 113°; N8-C9-C10-C11 174°	0.000
2	C1-P2-C4-C5 171°; C6-C7-N8-C9 113°; N8-C9-C10-C11 -5°	0.004
3	C1-P2-C4-C5 -72°; C6-C7-N8-C9 -131°; N8-C9-C10-C11 3°	0.048
4	C1-P2-C4-C5 79°; C6-C7-N8-C9 118°; N8-C9-C10-C11 -1°	0.088
5	C1-P2-C4-C5 173°; C6-C7-N8-C9 -130°; N8-C9-C10-C11 -175°	0.094

## CP(C)[C@H]1CC[C@@H](/N=C\c2ccc3nc[nH]c3c2)O1

conformer	shape	ΔE (eV)
1	C1-P2-C4-C5 -71°; C6-C7-N8-C9 -160°; N8-C9-C10-C11 149°	0.000
2	C1-P2-C4-C5 175°; C6-C7-N8-C9 -159°; N8-C9-C10-C11 147°	0.069
3	C1-P2-C4-C5 -70°; C6-C7-N8-C9 -105°; N8-C9-C10-C11 -146°	0.094
4	C1-P2-C4-C5 74°; C6-C7-N8-C9 -158°; N8-C9-C10-C11 -35°	0.113

## CP(C)[C@H]1CC[C@H](/N=N/[C@@]23CCC[C@@H]([C@H](Cl)CO)[C@@H]2[C@@H](Br)CC3)N1

conformer	shape	ΔE (eV)
1	C1-P2-C4-C5 56°; C6-C7-N8-N9 119°; N8-N9-C10-C11 -98°; C13-C14-C15-Cl16 60°; C14-C15-C17-O18 -171°; N9 on C10 equatorial; C23 on C10 axial; C15 on C14 equatorial; C20 on C19 equatorial	0.000
2	C1-P2-C4-C5 -179°; C6-C7-N8-N9 127°; N8-N9-C10-C11 64°; C13-C14-C15-Cl16 -66°; C14-C15-C17-O18 51°; N9 on C10 axial; C23 on C10 equatorial; C15 on C14 axial; C20 on C19 axial	0.030
3	C1-P2-C4-C5 55°; C6-C7-N8-N9 131°; N8-N9-C10-C11 114°; C13-C14-C15-Cl16 -147°; C14-C15-C17-O18 -168°; N9 on C10 equatorial; C23 on C10 axial; C15 on C14 equatorial; C20 on C19 equatorial	0.063
4	C1-P2-C4-C5 -68°; C6-C7-N8-N9 -4°; N8-N9-C10-C11 178°; C13-C14-C15-Cl16 -60°; C14-C15-C17-O18 54°; N9 on C10 axial; C23 on C10 equatorial; C15 on C14 axial; C20 on C19 axial	0.065
5	C1-P2-C4-C5 57°; C6-C7-N8-N9 -123°; N8-N9-C10-C11 -108°; C13-C14-C15-Cl16 55°; C14-C15-C17-O18 -60°; N9 on C10 equatorial; C23 on C10 axial; C15 on C14 equatorial; C20 on C19 equatorial	0.066